Calculated conformers (isolated molecules, atoms numbered as in the SMILES, hydrogens last, from a machine-learned potential, ±0.004 eV)

**CO[C@H](C)Oc1ccc(C)cc1S**

conformer: shape | ΔE (eV)
- 1: C1-O2-C3-C4 59°; O2-C3-O5-C6 -72°; C3-O5-C6-C7 13°; C11-C12-S13-H27 -178° | 0.000
- 2: C1-O2-C3-C4 -173°; O2-C3-O5-C6 77°; C3-O5-C6-C7 -64°; C11-C12-S13-H27 -169° | 0.005
- 3: C1-O2-C3-C4 -171°; O2-C3-O5-C6 -102°; C3-O5-C6-C7 -52°; C11-C12-S13-H27 -177° | 0.015
- 4: C1-O2-C3-C4 -172°; O2-C3-O5-C6 -133°; C3-O5-C6-C7 -35°; C11-C12-S13-H27 -170° | 0.017
- 5: C1-O2-C3-C4 -172°; O2-C3-O5-C6 -136°; C3-O5-C6-C7 -31°; C11-C12-S13-H27 -170° | 0.017

**C=C/C=C(\CC)C(=O)C(C)C**

- 1: C1-C2-C3-C4 180°; C3-C4-C5-C6 -94°; C3-C4-C7-O8 178°; C4-C7-C9-C10 81° | 0.000
- 2: C1-C2-C3-C4 -180°; C3-C4-C5-C6 100°; C3-C4-C7-O8 -15°; C4-C7-C9-C10 161° | 0.083
- 3: C1-C2-C3-C4 179°; C3-C4-C5-C6 -87°; C3-C4-C7-O8 -23°; C4-C7-C9-C10 -94° | 0.116